Vibrations (computed, isolated molecules, harmonic):

OCC[C@@H]1CCC=C1C1CCC1, C11H18O:

Harmonic vibrations (cm^-1): 46, 52, 98, 132, 137, 173, 216, 238, 273, 303, 397, 431, 453, 498, 555, 627, 692, 716, 766, 774, 815, 838, 884, 892, 899, 923, 934, 947, 957, 967, 1006, 1014, 1039, 1063, 1073, 1099, 1112, 1123, 1164, 1172, 1187, 1221, 1225, 1232, 1246, 1255, 1262, 1281, 1282, 1294, 1307, 1336, 1345, 1351, 1384, 1403, 1407, 1439, 1476, 1482, 1489, 1492, 1506, 1514, 1522, 1688, 3009, 3019, 3023, 3031, 3058, 3061, 3065, 3071, 3074, 3075, 3078, 3096, 3105, 3115, 3121, 3138, 3189, 3795
Zero-point energy: 7.392 eV
Entropy at 298.15 K (vibrations below 60 cm^-1 counted as 60): 448.8 J/(mol K)
Rotational constants (GHz): 1.412, 0.677, 0.606

NCNS(=O)(=O)c1cccc(O)c1, C7H10N2O3S:

Harmonic vibrations (cm^-1): 28, 34, 63, 131, 168, 187, 231, 276, 302, 336, 351, 353, 382, 438, 449, 488, 529, 537, 582, 620, 633, 697, 714, 806, 807, 885, 886, 916, 918, 963, 996, 1014, 1045, 1094, 1117, 1151, 1177, 1201, 1203, 1222, 1288, 1345, 1351, 1386, 1404, 1411, 1460, 1481, 1516, 1527, 1642, 1652, 1674, 3051, 3134, 3187, 3196, 3212, 3218, 3519, 3557, 3608, 3842
Zero-point energy: 4.872 eV
Entropy at 298.15 K (vibrations below 60 cm^-1 counted as 60): 464.8 J/(mol K)
Rotational constants (GHz): 1.065, 0.480, 0.421

C#Cc1cc(C(C)(C)C)nc(C=O)n1, C11H12N2O:

Harmonic vibrations (cm^-1): 33, 69, 102, 112, 137, 146, 204, 233, 253, 280, 305, 308, 324, 343, 349, 384, 426, 445, 505, 544, 575, 615, 666, 667, 696, 743, 800, 816, 911, 931, 952, 959, 969, 977, 1006, 1018, 1054, 1055, 1171, 1217, 1246, 1256, 1276, 1352, 1374, 1396, 1397, 1407, 1430, 1464, 1485, 1498, 1498, 1508, 1514, 1532, 1565, 1618, 1783, 2175, 2982, 3030, 3032, 3035, 3105, 3108, 3108, 3116, 3134, 3136, 3235, 3459
Zero-point energy: 5.614 eV
Entropy at 298.15 K (vibrations below 60 cm^-1 counted as 60): 485.1 J/(mol K)
Rotational constants (GHz): 0.774, 0.599, 0.365